Conformers, computed (isolated molecules, atoms numbered as in the SMILES, hydrogens last, from a machine-learned potential, ±0.1 kcal/mol)

O=CCC(=O)NCC1CC1:

conformer,shape,ΔE (kcal/mol)
1,O1-C2-C3-C4 -14°; C2-C3-C4-O5 -163°; C3-C4-N6-C7 -178°; C4-N6-C7-C8 93°; N6-C7-C8-C9 -149°; hydrogen bond N6-H···O1 1.96 Å,0.00
2,O1-C2-C3-C4 6°; C2-C3-C4-O5 174°; C3-C4-N6-C7 -180°; C4-N6-C7-C8 94°; N6-C7-C8-C9 -150°; hydrogen bond N6-H···O1 1.95 Å,0.01
3,O1-C2-C3-C4 -13°; C2-C3-C4-O5 -163°; C3-C4-N6-C7 -179°; C4-N6-C7-C8 -164°; N6-C7-C8-C9 -79°; hydrogen bond N6-H···O1 1.97 Å,0.31
4,O1-C2-C3-C4 -14°; C2-C3-C4-O5 -163°; C3-C4-N6-C7 180°; C4-N6-C7-C8 99°; N6-C7-C8-C9 32°; hydrogen bond N6-H···O1 1.95 Å,0.71
5,O1-C2-C3-C4 133°; C2-C3-C4-O5 57°; C3-C4-N6-C7 -179°; C4-N6-C7-C8 93°; N6-C7-C8-C9 -150°,1.19

O=CCC(=O)NCCC(=O)O:

conformer,shape,ΔE (kcal/mol)
1,O1-C2-C3-C4 -132°; C2-C3-C4-O5 -53°; C3-C4-N6-C7 -175°; C4-N6-C7-C8 87°; N6-C7-C8-C9 63°,0.00
2,O1-C2-C3-C4 -9°; C2-C3-C4-O5 -98°; C3-C4-N6-C7 -163°; C4-N6-C7-C8 76°; N6-C7-C8-C9 61°,0.12
3,O1-C2-C3-C4 137°; C2-C3-C4-O5 56°; C3-C4-N6-C7 -176°; C4-N6-C7-C8 84°; N6-C7-C8-C9 64°,0.12
4,O1-C2-C3-C4 4°; C2-C3-C4-O5 173°; C3-C4-N6-C7 -179°; C4-N6-C7-C8 -76°; N6-C7-C8-C9 -178°; hydrogen bond N6-H···O1 1.95 Å,0.97

O=CCC(=O)NCF:

conformer,shape,ΔE (kcal/mol)
1,O1-C2-C3-C4 3°; C2-C3-C4-O5 175°; C3-C4-N6-C7 175°; C4-N6-C7-F8 -90°; hydrogen bond N6-H···O1 1.94 Å,0.00
2,O1-C2-C3-C4 -14°; C2-C3-C4-O5 -163°; C3-C4-N6-C7 -177°; C4-N6-C7-F8 90°; hydrogen bond N6-H···O1 1.95 Å,0.01
3,O1-C2-C3-C4 139°; C2-C3-C4-O5 2°; C3-C4-N6-C7 12°; C4-N6-C7-F8 75°,3.34
4,O1-C2-C3-C4 131°; C2-C3-C4-O5 104°; C3-C4-N6-C7 20°; C4-N6-C7-F8 78°,3.55

O=CCC(=O)NCO:

conformer,shape,ΔE (kcal/mol)
1,O1-C2-C3-C4 12°; C2-C3-C4-O5 161°; C3-C4-N6-C7 178°; C4-N6-C7-O8 -63°; N6-C7-O8-H15 67°; hydrogen bond N6-H···O1 1.98 Å; hydrogen bond O8-H···O5 2.29 Å,0.00
2,O1-C2-C3-C4 -137°; C2-C3-C4-O5 -55°; C3-C4-N6-C7 -176°; C4-N6-C7-O8 65°; N6-C7-O8-H15 -69°,1.49
3,O1-C2-C3-C4 137°; C2-C3-C4-O5 56°; C3-C4-N6-C7 -176°; C4-N6-C7-O8 64°; N6-C7-O8-H15 -69°,1.52
4,O1-C2-C3-C4 87°; C2-C3-C4-O5 85°; C3-C4-N6-C7 10°; C4-N6-C7-O8 83°; N6-C7-O8-H15 -74°; hydrogen bond O8-H···O1 1.96 Å,3.06